Calculated conformers (gas phase, atoms numbered as in the SMILES, hydrogens last, machine-learned potential, ±0.004 eV):

CC(=O)C/C=C\CS

| conformer | shape | ΔE (eV) |
| --- | --- | --- |
| 1 | C1-C2-C4-C5 83°; C2-C4-C5-C6 87°; C5-C6-C7-S8 -108°; C6-C7-S8-H18 72° | 0.000 |
| 2 | C1-C2-C4-C5 160°; C2-C4-C5-C6 81°; C5-C6-C7-S8 -112°; C6-C7-S8-H18 58° | 0.000 |
| 3 | C1-C2-C4-C5 74°; C2-C4-C5-C6 82°; C5-C6-C7-S8 114°; C6-C7-S8-H18 -59° | 0.028 |
| 4 | C1-C2-C4-C5 -81°; C2-C4-C5-C6 109°; C5-C6-C7-S8 113°; C6-C7-S8-H18 -57° | 0.035 |
| 5 | C1-C2-C4-C5 -80°; C2-C4-C5-C6 118°; C5-C6-C7-S8 -117°; C6-C7-S8-H18 57° | 0.041 |

CC(=O)C/C=C\CS(C)(=O)=O

| conformer | shape | ΔE (eV) |
| --- | --- | --- |
| 1 | C1-C2-C4-C5 172°; C2-C4-C5-C6 -101°; C5-C6-C7-S8 72°; C6-C7-S8-C9 37° | 0.000 |
| 2 | C1-C2-C4-C5 164°; C2-C4-C5-C6 -110°; C5-C6-C7-S8 77°; C6-C7-S8-C9 48° | 0.011 |
| 3 | C1-C2-C4-C5 155°; C2-C4-C5-C6 79°; C5-C6-C7-S8 -136°; C6-C7-S8-C9 65° | 0.059 |